# Bonds broken and formed (computed, isolated molecules, 298.15 K, bond dissociation enthalpies in kJ/mol, machine-learned potential, ±2 kJ/mol)

O=CCNC(=O)CC=O + OO → O=CCNC(=O)O + O=CCO; broken C-C in O=CCNC(=O)CC=O 338.7, O-O in OO 209.5; formed C-O in O=CCNC(=O)O 458.6, C-O in O=CCO 369.5; ΔH 548.2 - 828.1 = -279.9 kJ/mol

CSc1cc(CO)no1 + N → CN + OCc1cc(S)on1; broken C-S in CSc1cc(CO)no1 277.4, N-H in N 448.6; formed C-N in CN 352.4, S-H in OCc1cc(S)on1 329.5; ΔH 726.0 - 681.9 = 44.1 kJ/mol

CCC=CC(=O)N=[N+]=[N-] + Cl → CCl + CC=CC(=O)N=[N+]=[N-]; broken C-C in CCC=CC(=O)N=[N+]=[N-] 306.2, Cl-H in Cl 431.1; formed C-Cl in CCl 349.7, C-H in CC=CC(=O)N=[N+]=[N-] 357.2; ΔH 737.3 - 706.9 = 30.4 kJ/mol